**Computed electron affinities of radicals (isolated molecules, 298.15 K, from a machine-learned potential, ±0.6 kcal/mol)**

radical,anion,electron affinity (kcal/mol)
CN(C)C1CCCC[C]1S(C)(=O)=O,CN(C)C1CCCC[C-]1S(C)(=O)=O,42.2
[CH2]S(=O)(=O)C1CCCCC1N(C)C,[CH2-]S(=O)(=O)C1CCCCC1N(C)C,48.7